Calculated conformers (gas phase, atoms numbered as in the SMILES, hydrogens last, machine-learned potential, ±0.1 kcal/mol)

O=S(=O)(NC(F)(F)F)c1ccc(B(O)O)cc1:

conformer  shape                                                                                               energy above the lowest (kcal/mol)
1          O1-S2-N4-C5 -23°; S2-N4-C5-F6 -51°; O1-S2-C9-C10 16°; C11-C12-B13-O14 -172°; C12-B13-O14-H21 -179°  0.00
2          O1-S2-N4-C5 38°; S2-N4-C5-F6 49°; O1-S2-C9-C10 -19°; C11-C12-B13-O14 172°; C12-B13-O14-H21 -2°      0.55
3          O1-S2-N4-C5 23°; S2-N4-C5-F6 50°; O1-S2-C9-C10 -15°; C11-C12-B13-O14 -179°; C12-B13-O14-H21 180°    1.35
4          O1-S2-N4-C5 170°; S2-N4-C5-F6 49°; O1-S2-C9-C10 25°; C11-C12-B13-O14 -180°; C12-B13-O14-H21 -180°   1.72

O=S(=O)(NC(F)(F)F)c1cscn1:

conformer  shape                                                   energy above the lowest (kcal/mol)
1          O1-S2-N4-C5 174°; S2-N4-C5-F6 -74°; O1-S2-C9-C10 -121°  0.00
2          O1-S2-N4-C5 -53°; S2-N4-C5-F6 161°; O1-S2-C9-C10 -135°  2.56

O=S(=O)(NC(F)(F)F)c1nnon1:

conformer  shape                                                   energy above the lowest (kcal/mol)
1          O1-S2-N4-C5 175°; S2-N4-C5-F6 -74°; O1-S2-C9-N10 62°    0.00
2          O1-S2-N4-C5 -168°; S2-N4-C5-F6 -163°; O1-S2-C9-N10 84°  0.56

O=S(=O)(NC(F)(F)N1CCNC1)c1cc(/C=N/O)ncn1:

conformer  shape                                                                                            energy above the lowest (kcal/mol)
1          O1-S2-N4-C5 160°; S2-N4-C5-F6 -177°; N4-C5-N8-C9 73°; O1-S2-C13-C14 -147°; C14-C15-C16-N17 -18°  0.00
2          O1-S2-N4-C5 -46°; S2-N4-C5-F6 59°; N4-C5-N8-C9 176°; O1-S2-C13-C14 -17°; C14-C15-C16-N17 0°      1.11
3          O1-S2-N4-C5 171°; S2-N4-C5-F6 -101°; N4-C5-N8-C9 -62°; O1-S2-C13-C14 122°; C14-C15-C16-N17 0°    1.33
4          O1-S2-N4-C5 -171°; S2-N4-C5-F6 104°; N4-C5-N8-C9 -179°; O1-S2-C13-C14 -119°; C14-C15-C16-N17 1°  1.46
5          O1-S2-N4-C5 162°; S2-N4-C5-F6 -75°; N4-C5-N8-C9 61°; O1-S2-C13-C14 -18°; C14-C15-C16-N17 0°      4.31

O=S(=O)(NC(F)(F)N1CCNC1)c1cc(/C=N\O)ncn1:

conformer  shape                                                                                                                            energy above the lowest (kcal/mol)
1          O1-S2-N4-C5 -175°; S2-N4-C5-F6 173°; N4-C5-N8-C9 179°; O1-S2-C13-C14 -123°; C14-C15-C16-N17 -4°                                  0.00
2          O1-S2-N4-C5 63°; S2-N4-C5-F6 -172°; N4-C5-N8-C9 -62°; O1-S2-C13-C14 1°; C14-C15-C16-N17 -179°; hydrogen bond O18-H···N19 1.76 Å  0.18
3          O1-S2-N4-C5 158°; S2-N4-C5-F6 -78°; N4-C5-N8-C9 66°; O1-S2-C13-C14 149°; C14-C15-C16-N17 29°                                     0.19
4          O1-S2-N4-C5 59°; S2-N4-C5-F6 68°; N4-C5-N8-C9 -55°; O1-S2-C13-C14 3°; C14-C15-C16-N17 -179°; hydrogen bond O18-H···N19 1.76 Å    0.20
5          O1-S2-N4-C5 41°; S2-N4-C5-F6 32°; N4-C5-N8-C9 -66°; O1-S2-C13-C14 19°; C14-C15-C16-N17 4°                                        1.42

O=S(=O)(NC(F)(F)NS(=O)(=O)[C@@]12CCC[C@H]1NCC2)c1nnon1:

conformer  shape                                                                                                                                                           energy above the lowest (kcal/mol)
1          O1-S2-N4-C5 171°; S2-N4-C5-F6 -83°; N4-C5-N8-S9 -63°; C5-N8-S9-O10 -136°; N8-S9-C12-C13 175°; hydrogen bond N4-H···N17 1.71 Å                                   0.00
2          O1-S2-N4-C5 -42°; S2-N4-C5-F6 -16°; N4-C5-N8-S9 48°; C5-N8-S9-O10 -79°; N8-S9-C12-C13 -166°; hydrogen bond N4-H···O10 2.17 Å; hydrogen bond N8-H···N17 1.86 Å   5.75
3          O1-S2-N4-C5 178°; S2-N4-C5-F6 -10°; N4-C5-N8-S9 -60°; C5-N8-S9-O10 -88°; N8-S9-C12-C13 -163°; hydrogen bond N4-H···O11 1.97 Å; hydrogen bond N8-H···N17 1.78 Å  7.04
4          O1-S2-N4-C5 39°; S2-N4-C5-F6 -79°; N4-C5-N8-S9 -48°; C5-N8-S9-O10 -64°; N8-S9-C12-C13 -170°; hydrogen bond N4-H···O11 2.02 Å; hydrogen bond N8-H···N17 1.92 Å   7.22
5          O1-S2-N4-C5 166°; S2-N4-C5-F6 47°; N4-C5-N8-S9 37°; C5-N8-S9-O10 -172°; N8-S9-C12-C13 66°; hydrogen bond N4-H···O11 1.93 Å                                      7.54